## Bond dissociation enthalpies, calculated (gas phase, 298.15 K, from a machine-learned potential, ±0.6 kcal/mol)

### O=Cc1ccc2ccccc2n1

| bond | radicals formed | bond dissociation enthalpy (kcal/mol) |
| --- | --- | --- |
| C-C | formyl radical ([CH]=O) + [c]1ccc2ccccc2n1 | 93.2 |
| C-H | O=[C]c1ccc2ccccc2n1 + hydrogen atom ([H]) | 93.5 |
| C-H | O=Cc1c[c]c2ccccc2n1 + hydrogen atom ([H]) | 112.6 |
| C-H | O=Cc1ccc2cc[c]cc2n1 + hydrogen atom ([H]) | 113.0 |
| C-H | O=Cc1ccc2c[c]ccc2n1 + hydrogen atom ([H]) | 113.1 |
| C-H | O=Cc1ccc2[c]cccc2n1 + hydrogen atom ([H]) | 113.1 |
| C-H | O=Cc1ccc2ccc[c]c2n1 + hydrogen atom ([H]) | 115.1 |
| C-H | O=Cc1[c]cc2ccccc2n1 + hydrogen atom ([H]) | 115.3 |

### O=[N+]([O-])c1ccc2ccc(Br)cc2n1

| bond | radicals formed | bond dissociation enthalpy (kcal/mol) |
| --- | --- | --- |
| C-N | O=[N+][O-] + Brc1ccc2cc[c]nc2c1 | 65.1 |
| C-Br | O=[N+]([O-])c1ccc2cc[c]cc2n1 + bromine atom ([Br]) | 81.6 |
| C-H | O=[N+]([O-])c1ccc2[c]cc(Br)cc2n1 + hydrogen atom ([H]) | 113.5 |
| C-H | O=[N+]([O-])c1c[c]c2ccc(Br)cc2n1 + hydrogen atom ([H]) | 113.6 |
| C-H | O=[N+]([O-])c1ccc2c[c]c(Br)cc2n1 + hydrogen atom ([H]) | 114.6 |
| C-H | O=[N+]([O-])c1[c]cc2ccc(Br)cc2n1 + hydrogen atom ([H]) | 115.6 |
| C-H | O=[N+]([O-])c1ccc2ccc(Br)[c]c2n1 + hydrogen atom ([H]) | 116.8 |

### O=[N+]([O-])c1ccc2ccc(C3CC3)nc2c1

| bond | radicals formed | bond dissociation enthalpy (kcal/mol) |
| --- | --- | --- |
| C-N | O=[N+][O-] + [c]1ccc2ccc(C3CC3)nc2c1 | 73.1 |
| C-H | O=[N+]([O-])c1ccc2ccc([C]3CC3)nc2c1 + hydrogen atom ([H]) | 100.9 |
| C-H | O=[N+]([O-])c1ccc2ccc(C3[CH]C3)nc2c1 + hydrogen atom ([H]) | 110.1 |
| C-C | O=[N+]([O-])c1ccc2cc[c]nc2c1 + [CH]1CC1 | 111.1 |
| C-H | O=[N+]([O-])c1ccc2[c]cc(C3CC3)nc2c1 + hydrogen atom ([H]) | 112.7 |
| C-H | O=[N+]([O-])c1ccc2c[c]c(C3CC3)nc2c1 + hydrogen atom ([H]) | 113.2 |
| C-H | O=[N+]([O-])c1c[c]c2ccc(C3CC3)nc2c1 + hydrogen atom ([H]) | 113.4 |
| C-H | O=[N+]([O-])c1[c]cc2ccc(C3CC3)nc2c1 + hydrogen atom ([H]) | 115.9 |
| C-H | O=[N+]([O-])c1[c]c2nc(C3CC3)ccc2cc1 + hydrogen atom ([H]) | 117.6 |

### O=[N+]([O-])c1ccc2ccc(Cl)cc2n1

| bond | radicals formed | bond dissociation enthalpy (kcal/mol) |
| --- | --- | --- |
| C-N | O=[N+][O-] + Clc1ccc2cc[c]nc2c1 | 65.0 |
| C-Cl | O=[N+]([O-])c1ccc2cc[c]cc2n1 + chlorine atom ([Cl]) | 96.5 |
| C-H | O=[N+]([O-])c1c[c]c2ccc(Cl)cc2n1 + hydrogen atom ([H]) | 113.5 |
| C-H | O=[N+]([O-])c1ccc2[c]cc(Cl)cc2n1 + hydrogen atom ([H]) | 113.6 |
| C-H | O=[N+]([O-])c1ccc2c[c]c(Cl)cc2n1 + hydrogen atom ([H]) | 115.0 |
| C-H | O=[N+]([O-])c1[c]cc2ccc(Cl)cc2n1 + hydrogen atom ([H]) | 115.6 |
| C-H | O=[N+]([O-])c1ccc2ccc(Cl)[c]c2n1 + hydrogen atom ([H]) | 117.4 |